Bonds broken and formed (computed, gas phase, 298.15 K, bond dissociation enthalpies in kcal/mol, ±0.6 kcal/mol)

CS(=O)(=O)c1cnc(Cl)nc1 + chlorine, ClCl → hydrogen chloride, Cl + CS(=O)(=O)c1cnc(Cl)nc1Cl
Broken: H-C in CS(=O)(=O)c1cnc(Cl)nc1 108.7, Cl-Cl in chlorine, ClCl 57.8
Formed: H-Cl in hydrogen chloride, Cl 103.0, C-Cl in CS(=O)(=O)c1cnc(Cl)nc1Cl 91.0
ΔH = 166.5 - 194.0 = -27.5 kcal/mol